Calculated conformers of CC#CCO[SiH3] (gas phase, atoms numbered as in the SMILES, hydrogens last, ±0.1 kcal/mol)

| conformer | shape | ΔE (kcal/mol) |
| --- | --- | --- |
| 1 | C3-C4-O5-Si6 49° | 0.00 |
| 2 | C3-C4-O5-Si6 -179° | 1.19 |